Computed geometry (isolated molecules, Å, at the energy minimum):

CS(=O)(=O)c1ccncc1C(=O)NC=O, C8H8N2O4S

23
CS(=O)(=O)c1ccncc1C(=O)NC=O C8H8N2O4S
C 0.721 -1.437 -2.325
S 1.176 -1.535 -0.628
O 1.407 -2.909 -0.299
O 2.169 -0.539 -0.353
C -0.292 -1.039 0.254
C -1.063 -2.015 0.861
C -2.149 -1.612 1.635
N -2.479 -0.337 1.833
C -1.718 0.592 1.250
C -0.617 0.304 0.447
C 0.112 1.429 -0.225
O 0.118 1.566 -1.429
N 0.703 2.319 0.641
C 1.417 3.437 0.219
O 1.975 4.166 0.996
H 1.615 -1.716 -2.879
H 0.423 -0.416 -2.546
H -0.079 -2.148 -2.511
H -0.801 -3.057 0.752
H -2.772 -2.349 2.125
H -2.006 1.622 1.421
H 0.736 2.109 1.627
H 1.402 3.567 -0.865

Rotational constants (GHz): 0.736, 0.458, 0.327

CSc1cccc(CCC(C)=O)c1, C11H14OS

27
CSc1cccc(CCC(C)=O)c1 C11H14OS
C -0.518 -3.440 -1.028
S 1.181 -3.062 -1.470
C 1.227 -1.308 -1.341
C 2.459 -0.690 -1.582
C 2.567 0.689 -1.496
C 1.459 1.466 -1.164
C 0.229 0.861 -0.919
C -0.961 1.688 -0.509
C -1.017 1.894 1.003
C -1.414 0.652 1.775
C -1.007 0.613 3.224
O -2.037 -0.252 1.261
C 0.120 -0.528 -1.015
H -1.217 -3.012 -1.742
H -0.595 -4.524 -1.062
H -0.752 -3.094 -0.023
H 3.322 -1.290 -1.838
H 3.519 1.163 -1.690
H 1.551 2.543 -1.103
H -0.909 2.663 -0.995
H -1.882 1.204 -0.832
H -1.760 2.657 1.258
H -0.060 2.261 1.381
H -1.228 1.562 3.711
H -1.509 -0.203 3.734
H 0.073 0.467 3.277
H -0.839 -0.980 -0.815

Rotational constants (GHz): 0.926, 0.487, 0.365

CS/C=N/C(=O)CC(F)F, C5H7F2NOS

17
CS/C=N/C(=O)CC(F)F C5H7F2NOS
C 2.686 1.919 -0.899
S 3.201 0.199 -0.836
C 1.692 -0.567 -0.551
N 0.588 0.066 -0.400
C -0.546 -0.760 -0.234
O -0.672 -1.854 -0.735
C -1.633 -0.097 0.574
C -2.662 -1.083 1.050
F -2.127 -1.865 2.024
F -3.707 -0.413 1.608
H 2.201 2.191 0.033
H 3.590 2.504 -1.044
H 1.999 2.072 -1.726
H 1.752 -1.655 -0.500
H -1.204 0.426 1.427
H -2.111 0.651 -0.060
H -3.045 -1.734 0.269

Rotational constants (GHz): 3.066, 0.410, 0.388

CC(C)[C@@H]1NO[C@@](C)(/C=C/c2ncncn2)C[C@H]2OC[C@@H](Cl)[C@H]21, C16H23ClN4O2

46
CC(C)[C@@H]1NO[C@@](C)(/C=C/c2ncncn2)C[C@H]2OC[C@@H](Cl)[C@H]21 C16H23ClN4O2
C -0.846 3.705 0.669
C -0.586 3.207 -0.750
C 0.532 4.014 -1.408
C -0.339 1.693 -0.759
N 0.962 1.349 -0.156
O 0.770 0.264 0.766
C 0.985 -0.991 0.119
C 2.426 -1.109 -0.370
C 0.745 -2.033 1.171
C 0.370 -1.796 2.430
C 0.155 -2.876 3.394
N 0.347 -4.147 3.008
C 0.122 -5.056 3.946
N -0.264 -4.818 5.201
C -0.418 -3.524 5.471
N -0.229 -2.515 4.627
C -0.050 -1.227 -0.993
C 0.084 -0.382 -2.250
O -0.768 -0.987 -3.236
C -1.459 0.027 -3.934
C -1.687 1.124 -2.915
Cl -3.092 0.720 -1.873
C -0.361 1.098 -2.159
H -1.655 3.147 1.138
H -1.118 4.760 0.659
H 0.038 3.607 1.302
H -1.506 3.365 -1.322
H 1.485 3.862 -0.900
H 0.671 3.753 -2.456
H 0.300 5.077 -1.360
H -1.122 1.229 -0.156
H 1.235 2.088 0.481
H 2.574 -2.057 -0.886
H 2.666 -0.292 -1.045
H 3.102 -1.066 0.483
H 0.895 -3.059 0.854
H 0.206 -0.795 2.797
H 0.266 -6.092 3.668
H -0.727 -3.266 6.476
H 0.035 -2.266 -1.317
H -1.049 -1.105 -0.573
H 1.113 -0.426 -2.614
H -0.850 0.430 -4.754
H -2.376 -0.394 -4.338
H -1.914 2.087 -3.362
H 0.332 1.676 -2.776

Rotational constants (GHz): 0.403, 0.117, 0.109

C[P@@](CB(O)O)n1nnc(CSc2ccnc(CS)c2C(N)=O)n1, C11H16BN6O3PS2

40
C[P@@](CB(O)O)n1nnc(CSc2ccnc(CS)c2C(N)=O)n1 C11H16BN6O3PS2
C 2.801 1.193 2.666
P 1.135 1.133 3.398
C 0.271 2.504 2.555
B 0.079 2.478 0.981
O -1.135 2.842 0.496
O 1.141 2.130 0.198
N 0.515 -0.232 2.410
N -0.763 -0.351 2.110
N -0.903 -1.520 1.525
C 0.324 -2.079 1.505
C 0.656 -3.392 0.891
S -0.096 -3.619 -0.755
C 0.195 -2.005 -1.416
C 1.489 -1.483 -1.480
C 1.657 -0.181 -1.903
N 0.640 0.608 -2.278
C -0.586 0.093 -2.278
C -1.714 0.978 -2.732
S -1.147 2.701 -2.845
C -0.865 -1.212 -1.843
C -2.297 -1.685 -1.886
N -2.923 -1.740 -0.696
O -2.829 -1.909 -2.960
N 1.239 -1.291 2.056
H 3.357 0.312 2.976
H 2.775 1.272 1.583
H 3.289 2.073 3.088
H 0.878 3.378 2.825
H -0.692 2.641 3.045
H -1.172 2.889 -0.470
H 0.939 2.065 -0.744
H 1.737 -3.496 0.847
H 0.254 -4.214 1.483
H 2.340 -2.077 -1.182
H 2.641 0.268 -1.928
H -2.072 0.638 -3.703
H -2.542 0.913 -2.028
H -2.378 3.208 -2.987
H -3.850 -2.127 -0.688
H -2.388 -1.705 0.165

Rotational constants (GHz): 0.249, 0.198, 0.139